**Bonds broken and formed (calculated, gas phase, 298.15 K, bond dissociation enthalpies in kcal/mol, ±0.5 kcal/mol)**

COc1ccc(CO)cn1 + [H][H] (hydrogen) -> CO (methanol) + OCc1cccnc1 (3-hydroxymethylpyridine)
Broken: O-C in COc1ccc(CO)cn1 104.7, H-H in [H][H] (hydrogen) 104.1
Formed: O-H in CO (methanol) 104.7, C-H in OCc1cccnc1 (3-hydroxymethylpyridine) 107.4
ΔH = 208.8 - 212.1 = -3.3 kcal/mol